## Calculated reaction enthalpies from bond strengths (isolated molecules, 298.15 K, bond dissociation enthalpies in kcal/mol, from a machine-learned potential, ±0.5 kcal/mol)

CC(C)CCCC(C)C + C -> CC(C)CC(C)CC(C)C + [H][H]
Broken: C-H in CC(C)CCCC(C)C 98.0, C-H in C 104.7
Formed: C-C in CC(C)CC(C)CC(C)C 87.1, H-H in [H][H] 104.1
ΔH = 202.7 - 191.2 = 11.5 kcal/mol